## Reaction thermochemistry (computed, isolated molecules, 298.15 K, ±0.03 eV)

reaction: ΔH (eV), Gibbs energy of reaction (eV)
- CSc1ccnc(O)n1 + ClCl → CSc1cc(Cl)nc(O)n1 + Cl: -1.315, -1.294
- CSc1ccnc(O)n1 + ClCl → CSc1nc(O)ncc1Cl + Cl: -1.170, -1.141
- CSc1ccnc(O)n1 + OO → CS(=O)c1ccnc(O)n1 + O: -2.009, -1.947
- CSc1ccnc(O)n1 + O[N+](=O)[O-] → CSc1cc([N+](=O)[O-])nc(O)n1 + O: -1.151, -1.092